Tautomers (computed, gas phase, 298.15 K, machine-learned potential, ±0.02 eV)

tautomer A: tautomer B; ΔH (A to B) (eV); ΔG (A to B) (eV)
C=C(O)CNS(=O)(=O)CC(=C)O: CC(=O)CNS(=O)(=O)CC(C)=O; -1.014; -1.044
C=C(O)CNS(=O)(=O)CC(C)=O: CC(=O)CNS(=O)(=O)CC(C)=O; -0.508; -0.530
C=C(O)CS(=O)(=O)NC=C(C)O: CC(=O)CNS(=O)(=O)CC(C)=O; -0.803; -0.835
CC(O)=CNS(=O)(=O)C=C(C)O: CC(=O)CNS(=O)(=O)CC(C)=O; -0.512; -0.543
CS(=O)(=O)CN=C(O)c1cccc(Br)c1: CS(=O)(=O)CNC(=O)c1cccc(Br)c1; -0.424; -0.448
CC(C)C1C=C(O)N(F)CC1: CC(C)C1CCN(F)C(=O)C1; -0.632; -0.628
C=C(O)OCN=C(O)OCC(C)(C)C: CC(=O)OCNC(=O)OCC(C)(C)C; -2.055; -2.086
C=C(O)OCNC(=O)OCC(C)(C)C: CC(=O)OCNC(=O)OCC(C)(C)C; -1.141; -1.193
CC(=O)OCN=C(O)OCC(C)(C)C: CC(=O)OCNC(=O)OCC(C)(C)C; -0.772; -0.816